# Bond dissociation enthalpies (computed, gas phase, 298.15 K, some bonds left out, from a machine-learned potential, ±0.02 eV)

## N#Cc1ccc(CON=O)cc1

| bond | radicals formed | bond dissociation enthalpy (eV) |
| --- | --- | --- |
| C-C | [C]#N + O=NOCc1cc[c]cc1 | 5.778 |
| C-C | N#Cc1cc[c]cc1 + [CH2]ON=O | 4.316 |
| C-O | [CH2]c1ccc(C#N)cc1 + [O]N=O | 1.952 |
| N-O | N#Cc1ccc(C[O])cc1 + [N]=O | 1.754 |
| C-H | N#Cc1[c]cc(CON=O)cc1 + [H] | 4.971 |
| C-H | N#Cc1c[c]c(CON=O)cc1 + [H] | 4.906 |
| C-H | N#Cc1ccc([CH]ON=O)cc1 + [H] | 3.603 |

## NCON=O

| bond | radicals formed | bond dissociation enthalpy (eV) |
| --- | --- | --- |
| C-N | [NH2] + [CH2]ON=O | 3.886 |
| C-O | [CH2]N + [O]N=O | 2.537 |
| N-O | NC[O] + [N]=O | 1.800 |
| N-H | [NH]CON=O + [H] | 4.500 |